Deprotonation enthalpies, calculated (isolated molecules, 298.15 K, from a machine-learned potential, ±0.5 kcal/mol)

C#CCNC(=O)c1cccc(OC)c1:

ion formed: atom | deprotonation enthalpy (kcal/mol)
C#CC[N-]C(=O)c1cccc(OC)c1: N | 347.0
[C-]#CCNC(=O)c1cccc(OC)c1: C | 366.6

CCS(=O)(=O)NCC(=O)O:

CCS(=O)(=O)NCC(=O)[O-]: O | 325.8
CCS(=O)(=O)[N-]CC(=O)O: N | 330.3
CCS(=O)(=O)N[CH-]C(=O)O: C | 347.1
C[CH-]S(=O)(=O)NCC(=O)O: C | 354.2

CC(=O)OC(C)[N+](=O)[O-]:

CC(=O)O[C-](C)[N+](=O)[O-]: C | 352.1
[CH2-]C(=O)OC(C)[N+](=O)[O-]: C | 357.9

CSCNOC(C)=O:

[CH2-]C(=O)ONCSC: C | 363.4

COCCOC1(OC)CCC(S)CC1:

COCCOC1(OC)CCC([S-])CC1: S | 349.8